# Bonds broken and formed, computed (isolated molecules, 298.15 K, bond dissociation enthalpies in kJ/mol, ±3 kJ/mol)

CC(=O)OC(NC(=O)c1ccccc1)OC(C)=O + CCl (chloromethane) → COC(NC(=O)c1ccccc1)OC(C)=O + CC(=O)Cl (acetyl chloride): ΔH 50.1 kJ/mol
  broken: O-C in CC(=O)OC(NC(=O)c1ccccc1)OC(C)=O 412.0, C-Cl in CCl (chloromethane) 349.7
  formed: O-C in COC(NC(=O)c1ccccc1)OC(C)=O 359.2, C-Cl in CC(=O)Cl (acetyl chloride) 352.4